## Bond lengths and angles (calculated, gas phase, atoms numbered as in the SMILES, hydrogens last)

### O=C1C[C@H](CCl)CO1

| bond | length (Å) |
| --- | --- |
| O1=C2 | 1.194 |
| C2-C3 | 1.516 |
| C3-C4 | 1.526 |
| C4-C5 | 1.517 |
| C5-Cl6 | 1.784 |
| C4-C7 | 1.528 |
| C7-O8 | 1.437 |
| O8-C2 | 1.357 |

| angle | value (degrees) |
| --- | --- |
| O1-C2-C3 | 128.3 |
| O1-C2-O8 | 122.6 |
| C3-C2-O8 | 109.1 |
| C2-C3-C4 | 103.6 |
| C3-C4-C5 | 110.0 |
| C3-C4-C7 | 100.9 |
| C5-C4-C7 | 112.0 |
| C4-C5-Cl6 | 111.4 |
| C4-C7-O8 | 105.6 |
| C7-O8-C2 | 110.3 |

### O=C1C[C@H](S)CO1

| bond | length (Å) |
| --- | --- |
| O1=C2 | 1.193 |
| C2-C3 | 1.517 |
| C3-C4 | 1.520 |
| C4-S5 | 1.801 |
| C4-C6 | 1.525 |
| C6-O7 | 1.435 |
| O7-C2 | 1.361 |

| angle | value (degrees) |
| --- | --- |
| O1-C2-C3 | 128.4 |
| O1-C2-O7 | 122.4 |
| C3-C2-O7 | 109.2 |
| C2-C3-C4 | 102.7 |
| C3-C4-S5 | 117.6 |
| C3-C4-C6 | 101.4 |
| S5-C4-C6 | 114.3 |
| C4-C6-O7 | 105.0 |
| C6-O7-C2 | 110.2 |

### O=C1C[C@H](c2ccc(C(F)(F)F)cc2)CO1

| bond | length (Å) |
| --- | --- |
| O1=C2 | 1.194 |
| C2-C3 | 1.516 |
| C3-C4 | 1.526 |
| C4-C5 | 1.503 |
| C5:C6 | 1.397 |
| C6:C7 | 1.387 |
| C7:C8 | 1.391 |
| C8-C9 | 1.499 |
| C9-F10 | 1.341 |
| C9-F11 | 1.337 |
| C9-F12 | 1.337 |
| C8:C13 | 1.388 |
| C13:C14 | 1.390 |
| C4-C15 | 1.532 |
| C15-O16 | 1.433 |
| O16-C2 | 1.360 |
| C14:C5 | 1.393 |

| angle | value (degrees) |
| --- | --- |
| O1-C2-C3 | 128.4 |
| O1-C2-O16 | 122.4 |
| C3-C2-O16 | 109.2 |
| C2-C3-C4 | 103.4 |
| C3-C4-C5 | 116.3 |
| C3-C4-C15 | 100.8 |
| C5-C4-C15 | 114.0 |
| C4-C5-C6 | 121.2 |
| C4-C5-C14 | 120.2 |
| C6-C5-C14 | 118.6 |
| C5-C6-C7 | 120.8 |
| C6-C7-C8 | 119.7 |
| C7-C8-C9 | 119.8 |
| C7-C8-C13 | 120.2 |

### O=C1C[C@H](c2ccncc2)CO1

| bond | length (Å) |
| --- | --- |
| O1=C2 | 1.193 |
| C2-C3 | 1.515 |
| C3-C4 | 1.526 |
| C4-C5 | 1.501 |
| C5:C6 | 1.390 |
| C6:C7 | 1.391 |
| C7:N8 | 1.333 |
| N8:C9 | 1.336 |
| C9:C10 | 1.388 |
| C4-C11 | 1.532 |
| C11-O12 | 1.433 |
| O12-C2 | 1.360 |
| C10:C5 | 1.394 |

| angle | value (degrees) |
| --- | --- |
| O1-C2-C3 | 128.5 |
| O1-C2-O12 | 122.4 |
| C3-C2-O12 | 109.1 |
| C2-C3-C4 | 103.2 |
| C3-C4-C5 | 116.1 |
| C3-C4-C11 | 100.6 |
| C5-C4-C11 | 114.2 |
| C4-C5-C6 | 120.9 |
| C4-C5-C10 | 122.1 |
| C6-C5-C10 | 117.0 |
| C5-C6-C7 | 119.4 |
| C6-C7-N8 | 123.8 |
| C7-N8-C9 | 116.6 |
| N8-C9-C10 | 123.9 |

### O=C1OC[C@H](B(O)O)[C@H]1O

| bond | length (Å) |
| --- | --- |
| O1=C2 | 1.198 |
| C2-O3 | 1.343 |
| O3-C4 | 1.455 |
| C4-C5 | 1.523 |
| C5-B6 | 1.576 |
| B6-O7 | 1.358 |
| B6-O8 | 1.360 |
| C5-C9 | 1.520 |
| C9-O10 | 1.402 |
| C9-C2 | 1.515 |

| angle | value (degrees) |
| --- | --- |
| O1-C2-O3 | 124.8 |
| O1-C2-C9 | 126.0 |
| O3-C2-C9 | 109.2 |
| C2-O3-C4 | 109.4 |
| O3-C4-C5 | 105.1 |
| C4-C5-B6 | 119.3 |
| C4-C5-C9 | 99.8 |
| B6-C5-C9 | 113.9 |
| C5-B6-O7 | 119.6 |
| C5-B6-O8 | 120.7 |
| O7-B6-O8 | 119.7 |
| C5-C9-O10 | 113.4 |
| C5-C9-C2 | 101.8 |
| O10-C9-C2 | 113.1 |

### O=C1OC[C@H](Br)[C@H]1C(F)F

| bond | length (Å) |
| --- | --- |
| O1=C2 | 1.194 |
| C2-O3 | 1.348 |
| O3-C4 | 1.434 |
| C4-C5 | 1.525 |
| C5-Br6 | 1.945 |
| C5-C7 | 1.521 |
| C7-C8 | 1.514 |
| C8-F9 | 1.354 |
| C8-F10 | 1.362 |
| C7-C2 | 1.525 |

| angle | value (degrees) |
| --- | --- |
| O1-C2-O3 | 123.6 |
| O1-C2-C7 | 126.6 |
| O3-C2-C7 | 109.7 |
| C2-O3-C4 | 111.0 |
| O3-C4-C5 | 106.1 |
| C4-C5-Br6 | 110.6 |
| C4-C5-C7 | 102.9 |
| Br6-C5-C7 | 110.0 |
| C5-C7-C8 | 113.1 |
| C5-C7-C2 | 103.7 |
| C8-C7-C2 | 109.4 |
| C7-C8-F9 | 109.7 |
| C7-C8-F10 | 109.9 |
| F9-C8-F10 | 106.9 |